Relaxed molecules, calculated positions (Å). Atoms in the order of the SMILES, hydrogens last

atom x y z
C1 -1.90 -2.71 1.81
C2 -0.58 -3.00 1.16
O3 0.32 -3.57 1.73
C4 -0.41 -2.49 -0.27
C5 -0.11 -1.01 -0.24
C6 1.11 -0.56 0.28
C7 1.39 0.79 0.35
C8 0.46 1.71 -0.12
S9 0.78 3.47 -0.03
C10 1.88 3.53 -1.45
O11 -0.46 4.16 -0.44
C12 -0.76 1.29 -0.63
C13 -1.04 -0.07 -0.69
H14 -1.85 -2.94 2.87
H15 -2.18 -1.67 1.66
H16 -2.67 -3.33 1.34
H17 0.42 -3.04 -0.72
H18 -1.32 -2.67 -0.84
H19 1.83 -1.29 0.65
H20 2.33 1.13 0.77
H21 1.31 3.20 -2.32
H22 2.74 2.89 -1.28
H23 2.19 4.56 -1.57
H24 -1.48 2.03 -0.95
H25 -1.99 -0.41 -1.08

Bonds of each atom but hydrogen, with their lengths:
C1: C2 1.50, H14 1.09, H15 1.09, H16 1.09
C2: C1 1.50, O3 1.21, C4 1.53
O3: C2 1.21
C4: C2 1.53, C5 1.51, H17 1.09, H18 1.09
C5: C4 1.51, C6 1.40, C13 1.40
C6: C5 1.40, C7 1.38, H19 1.09
C7: C6 1.38, C8 1.39, H20 1.08
C8: C7 1.39, S9 1.79, C12 1.39
S9: C8 1.79, C10 1.80, O11 1.48
C10: S9 1.80, H21 1.09, H22 1.09, H23 1.08
O11: S9 1.48
C12: C8 1.39, C13 1.39, H24 1.08
C13: C5 1.40, C12 1.39, H25 1.08

Double bonds: C2=O3, S9=O11
Aromatic bonds: C5:C6, C5:C13, C6:C7, C7:C8, C8:C12, C12:C13

SMILES: CC(=O)Cc1ccc([S@@](C)=O)cc1


atom x y z
N1 -1.45 1.74 3.07
C2 -1.06 1.75 1.99
C3 -0.54 1.75 0.62
C4 0.87 1.22 0.55
C5 1.25 0.19 -0.21
C6 0.37 -0.62 -1.09
C7 0.39 -2.12 -0.94
C8 -0.83 -1.34 -0.52
H9 -0.57 2.78 0.25
H10 -1.21 1.16 -0.01
H11 1.60 1.73 1.16
H12 2.30 -0.07 -0.21
H13 0.26 -0.26 -2.10
H14 0.32 -2.72 -1.83
H15 1.01 -2.53 -0.16
H16 -1.71 -1.42 -1.12
H17 -1.00 -1.25 0.55

Bonds of each atom but hydrogen, with their lengths:
N1: C2 1.15
C2: N1 1.15, C3 1.47
C3: C2 1.47, C4 1.51, H9 1.09, H10 1.09
C4: C3 1.51, C5 1.34, H11 1.08
C5: C4 1.34, C6 1.48, H12 1.08
C6: C5 1.48, C7 1.51, C8 1.51, H13 1.08
C7: C6 1.51, C8 1.51, H14 1.08, H15 1.08
C8: C6 1.51, C7 1.51, H16 1.07, H17 1.09

Double bond: C4=C5
Triple bond: N1#C2

SMILES: N#CC/C=C\C1CC1


atom x y z
N1 0.32 1.38 1.99
C2 -0.34 0.48 1.42
C3 0.20 -0.67 0.65
C4 0.01 -0.50 -0.84
C5 1.06 -1.05 -1.76
C6 0.94 0.44 -1.57
N7 -1.87 0.57 1.46
O8 -2.36 1.54 2.01
O9 -2.49 -0.34 0.93
H10 -0.31 2.06 2.41
H11 1.26 -0.72 0.89
H12 -0.28 -1.60 0.98
H13 -1.01 -0.54 -1.19
H14 0.74 -1.47 -2.70
H15 1.91 -1.54 -1.31
H16 1.70 0.93 -0.98
H17 0.53 1.03 -2.38

Bonds of each atom but hydrogen, with their lengths:
N1: C2 1.25, H10 1.02
C2: N1 1.25, C3 1.49, N7 1.53
C3: C2 1.49, C4 1.51, H11 1.09, H12 1.10
C4: C3 1.51, C5 1.50, C6 1.51, H13 1.08
C5: C4 1.50, C6 1.51, H14 1.08, H15 1.08
C6: C4 1.51, C5 1.51, H16 1.08, H17 1.08
N7: C2 1.53, O8 1.22, O9 1.22
O8: N7 1.22
O9: N7 1.22

Double bonds: N1=C2, N7=O8

SMILES: N=C(CC1CC1)[N+](=O)[O-]


atom x y z
C1 1.77 0.02 -5.01
C2 1.91 -0.14 -3.52
O3 2.67 -0.94 -3.03
C4 1.05 0.78 -2.66
C5 1.00 0.37 -1.23
C6 -0.14 0.28 -0.53
C7 -0.25 -0.11 0.88
C8 0.76 -0.81 1.55
C9 0.62 -1.14 2.89
C10 -0.53 -0.79 3.58
C11 -1.57 -0.11 2.94
Si12 -3.10 0.40 3.86
C13 -1.41 0.22 1.59
H14 2.57 -0.50 -5.52
H15 1.76 1.08 -5.28
H16 0.81 -0.39 -5.32
H17 0.05 0.84 -3.09
H18 1.49 1.78 -2.76
H19 1.95 0.15 -0.76
H20 -1.07 0.53 -1.02
H21 1.65 -1.11 1.01
H22 1.41 -1.69 3.39
H23 -0.63 -1.07 4.62
H24 -3.40 -0.58 4.92
H25 -2.94 1.73 4.49
H26 -4.24 0.48 2.92
H27 -2.20 0.74 1.07

Bonds of each atom but hydrogen, with their lengths:
C1: C2 1.51, H14 1.08, H15 1.09, H16 1.09
C2: C1 1.51, O3 1.21, C4 1.52
O3: C2 1.21
C4: C2 1.52, C5 1.49, H17 1.09, H18 1.10
C5: C4 1.49, C6 1.34, H19 1.08
C6: C5 1.34, C7 1.47, H20 1.08
C7: C6 1.47, C8 1.40, C13 1.40
C8: C7 1.40, C9 1.39, H21 1.08
C9: C8 1.39, C10 1.39, H22 1.08
C10: C9 1.39, C11 1.40, H23 1.08
C11: C10 1.40, Si12 1.86, C13 1.40
Si12: C11 1.86, H24 1.47, H25 1.48, H26 1.48
C13: C7 1.40, C11 1.40, H27 1.08

Double bonds: C2=O3, C5=C6
Aromatic bonds: C7:C8, C7:C13, C8:C9, C9:C10, C10:C11, C11:C13

SMILES: CC(=O)C/C=C/c1cccc([SiH3])c1


atom x y z
C1 -1.28 -2.52 -2.06
C2 -0.81 -1.36 -1.60
C3 -1.11 -0.86 -0.22
O4 0.12 -0.35 0.28
C5 0.10 0.02 1.58
C6 1.18 0.54 2.18
C7 2.46 0.75 1.54
C8 2.97 0.50 0.30
C9 4.32 0.96 0.32
C10 4.53 1.46 1.56
O11 3.41 1.34 2.32
N12 -2.13 0.16 -0.13
C13 -3.46 -0.38 -0.33
C14 -1.88 1.30 -1.01
H15 -1.85 -3.19 -1.43
H16 -1.09 -2.84 -3.08
H17 -0.23 -0.71 -2.23
H18 -1.45 -1.70 0.41
H19 -0.85 -0.10 2.10
H20 1.10 0.81 3.22
H21 2.44 0.04 -0.51
H22 5.04 0.93 -0.48
H23 5.38 1.91 2.04
H24 -3.62 -0.77 -1.34
H25 -3.64 -1.18 0.38
H26 -4.19 0.41 -0.15
H27 -2.55 2.11 -0.72
H28 -0.85 1.64 -0.88
H29 -2.06 1.08 -2.06

Bonds of each atom but hydrogen, with their lengths:
C1: C2 1.33, H15 1.08, H16 1.09
C2: C1 1.33, C3 1.50, H17 1.08
C3: C2 1.50, O4 1.42, N12 1.45, H18 1.10
O4: C3 1.42, C5 1.35
C5: O4 1.35, C6 1.34, H19 1.09
C6: C5 1.34, C7 1.45, H20 1.08
C7: C6 1.45, C8 1.36, O11 1.36
C8: C7 1.36, C9 1.43, H21 1.07
C9: C8 1.43, C10 1.35, H22 1.08
C10: C9 1.35, O11 1.36, H23 1.07
O11: C7 1.36, C10 1.36
N12: C3 1.45, C13 1.45, C14 1.46
C13: N12 1.45, H24 1.09, H25 1.08, H26 1.09
C14: N12 1.46, H27 1.09, H28 1.09, H29 1.09

Double bonds: C1=C2, C5=C6
Aromatic bonds: C7:C8, C7:O11, C8:C9, C9:C10, C10:O11

SMILES: C=C[C@@H](O/C=C\c1ccco1)N(C)C


atom x y z
O1 -1.65 -0.39 -2.41
N2 -1.51 -1.56 -2.23
O3 -1.89 -2.50 -2.86
O4 -0.75 -1.97 -1.06
C5 -0.28 -0.89 -0.32
C6 -1.07 -0.38 0.70
C7 -0.57 0.66 1.49
C8 0.71 1.17 1.25
S9 1.27 2.47 2.29
C10 1.48 0.64 0.21
C11 0.98 -0.39 -0.57
H12 -2.05 -0.78 0.88
H13 -1.17 1.06 2.29
H14 2.46 2.63 1.70
H15 2.47 1.03 0.02
H16 1.57 -0.81 -1.38

Bonds of each atom but hydrogen, with their lengths:
O1: N2 1.19
N2: O1 1.19, O3 1.19, O4 1.45
O3: N2 1.19
O4: N2 1.45, C5 1.39
C5: O4 1.39, C6 1.39, C11 1.38
C6: C5 1.39, C7 1.40, H12 1.07
C7: C6 1.40, C8 1.40, H13 1.08
C8: C7 1.40, S9 1.76, C10 1.40
S9: C8 1.76, H14 1.34
C10: C8 1.40, C11 1.39, H15 1.08
C11: C5 1.38, C10 1.39, H16 1.09

Double bond: O1=N2
Aromatic bonds: C5:C6, C5:C11, C6:C7, C7:C8, C8:C10, C10:C11

SMILES: O=[N+]([O-])Oc1ccc(S)cc1


atom x y z
C1 1.78 1.46 1.96
Si2 1.59 -0.36 1.55
C3 2.96 -1.39 2.29
C4 -0.05 -0.93 2.22
N5 1.74 -0.52 -0.16
C6 1.11 0.34 -1.13
C7 1.55 -0.08 -2.52
O8 2.04 -1.14 -2.79
O9 1.28 0.87 -3.43
C10 -0.41 0.33 -1.09
C11 -1.13 1.51 -0.95
C12 -2.51 1.49 -0.87
C13 -3.16 0.27 -0.95
N14 -4.63 0.24 -0.86
O15 -5.17 -0.85 -0.94
O16 -5.21 1.31 -0.71
C17 -2.47 -0.92 -1.10
C18 -1.09 -0.89 -1.16
H19 0.98 2.05 1.51
H20 1.73 1.62 3.04
H21 2.73 1.85 1.60
H22 3.94 -1.01 2.00
H23 2.90 -1.39 3.38
H24 2.88 -2.42 1.96
H25 -0.09 -0.84 3.31
H26 -0.24 -1.98 1.97
H27 -0.88 -0.35 1.81
H28 2.10 -1.36 -0.58
H29 1.43 1.38 -1.00
H30 1.54 0.51 -4.29
H31 -0.60 2.46 -0.90
H32 -3.09 2.40 -0.75
H33 -3.02 -1.85 -1.15
H34 -0.53 -1.81 -1.25

Bonds of each atom but hydrogen, with their lengths:
C1: Si2 1.88, H19 1.09, H20 1.09, H21 1.09
Si2: C1 1.88, C3 1.87, C4 1.86, N5 1.72
C3: Si2 1.87, H22 1.09, H23 1.09, H24 1.08
C4: Si2 1.86, H25 1.09, H26 1.10, H27 1.09
N5: Si2 1.72, C6 1.44, H28 1.01
C6: N5 1.44, C7 1.52, C10 1.52, H29 1.10
C7: C6 1.52, O8 1.20, O9 1.34
O8: C7 1.20
O9: C7 1.34, H30 0.97
C10: C6 1.52, C11 1.39, C18 1.40
C11: C10 1.39, C12 1.38, H31 1.09
C12: C11 1.38, C13 1.38, H32 1.09
C13: C12 1.38, N14 1.47, C17 1.38
N14: C13 1.47, O15 1.22, O16 1.23
O15: N14 1.22
O16: N14 1.23
C17: C13 1.38, C18 1.38, H33 1.08
C18: C10 1.40, C17 1.38, H34 1.08

Double bonds: C7=O8, N14=O15
Aromatic bonds: C10:C11, C10:C18, C11:C12, C12:C13, C13:C17, C17:C18

SMILES: C[Si](C)(C)N[C@@H](C(=O)O)c1ccc([N+](=O)[O-])cc1


atom x y z
C1 1.88 2.37 1.38
C2 0.84 1.28 1.65
C3 0.17 1.51 3.01
C4 -0.20 1.30 0.58
C5 -0.52 0.34 -0.31
C6 0.13 -0.95 -0.36
N7 -0.08 -1.93 -1.17
S8 -1.24 -1.77 -2.35
C9 -1.07 -3.34 -3.11
O10 -2.54 -1.69 -1.75
O11 -0.83 -0.76 -3.29
H12 2.62 2.39 2.17
H13 1.40 3.35 1.33
H14 2.39 2.20 0.43
H15 1.35 0.32 1.67
H16 -0.35 2.46 3.02
H17 -0.55 0.72 3.23
H18 0.92 1.52 3.80
H19 -0.76 2.23 0.52
H20 -1.31 0.53 -1.03
H21 0.91 -1.15 0.38
H22 -1.79 -3.36 -3.93
H23 -0.06 -3.44 -3.49
H24 -1.30 -4.11 -2.38

Bonds of each atom but hydrogen, with their lengths:
C1: C2 1.53, H12 1.08, H13 1.09, H14 1.09
C2: C1 1.53, C3 1.53, C4 1.49, H15 1.09
C3: C2 1.53, H16 1.08, H17 1.09, H18 1.09
C4: C2 1.49, C5 1.35, H19 1.09
C5: C4 1.35, C6 1.45, H20 1.09
C6: C5 1.45, N7 1.29, H21 1.09
N7: C6 1.29, S8 1.66
S8: N7 1.66, C9 1.75, O10 1.43, O11 1.44
C9: S8 1.75, H22 1.09, H23 1.08, H24 1.09
O10: S8 1.43
O11: S8 1.44

Double bonds: C4=C5, C6=N7, S8=O10, S8=O11

SMILES: CC(C)/C=C\C=N/S(C)(=O)=O